Electron affinities of radicals (calculated, isolated molecules, 298.15 K, machine-learned potential, ±1.8 kJ/mol)

radical	anion	electron affinity (kJ/mol)
CC(C)C(O)[S]	CC(C)C(O)[S-]	239